Conformers, calculated (gas phase, atoms numbered as in the SMILES, hydrogens last, ±0.4 kJ/mol):

COCN(C)[C@@H](c1nccc2ncnnc12)[N+](=O)[O-]:

{"conformer": "1", "shape": "C1-O2-C3-N4 -69°; O2-C3-N4-C5 161°; C3-N4-C6-C7 165°; N4-C6-C7-N8 90°; N4-C6-N17-O18 172°", "delta_e_kj_per_mol": 0.0}
{"conformer": "2", "shape": "C1-O2-C3-N4 -170°; O2-C3-N4-C5 -122°; C3-N4-C6-C7 -46°; N4-C6-C7-N8 92°; N4-C6-N17-O18 169°", "delta_e_kj_per_mol": 2.9}
{"conformer": "3", "shape": "C1-O2-C3-N4 -177°; O2-C3-N4-C5 -64°; C3-N4-C6-C7 -36°; N4-C6-C7-N8 90°; N4-C6-N17-O18 165°", "delta_e_kj_per_mol": 3.0}
{"conformer": "4", "shape": "C1-O2-C3-N4 173°; O2-C3-N4-C5 64°; C3-N4-C6-C7 89°; N4-C6-C7-N8 76°; N4-C6-N17-O18 178°", "delta_e_kj_per_mol": 3.9}
{"conformer": "5", "shape": "C1-O2-C3-N4 -71°; O2-C3-N4-C5 -67°; C3-N4-C6-C7 -70°; N4-C6-C7-N8 5°; N4-C6-N17-O18 76°", "delta_e_kj_per_mol": 8.6}

COCN(C)[C@@]1(N)CNCO1:

{"conformer": "1", "shape": "C1-O2-C3-N4 180°; O2-C3-N4-C5 64°; C3-N4-C6-N7 -57°; N4-C6-N7-H20 -64°", "delta_e_kj_per_mol": 0.0}
{"conformer": "2", "shape": "C1-O2-C3-N4 67°; O2-C3-N4-C5 -141°; C3-N4-C6-N7 -173°; N4-C6-N7-H20 38°", "delta_e_kj_per_mol": 4.8}
{"conformer": "3", "shape": "C1-O2-C3-N4 177°; O2-C3-N4-C5 -71°; C3-N4-C6-N7 -79°; N4-C6-N7-H20 60°; hydrogen bond N7-H···O2 2.20 Å", "delta_e_kj_per_mol": 6.5}
{"conformer": "4", "shape": "C1-O2-C3-N4 -178°; O2-C3-N4-C5 72°; C3-N4-C6-N7 -154°; N4-C6-N7-H20 31°", "delta_e_kj_per_mol": 7.7}

COCN(C)[C@@]12CCC[C@H]1SSC2:

{"conformer": "1", "shape": "C1-O2-C3-N4 178°; O2-C3-N4-C5 -73°; C3-N4-C6-C7 36°", "delta_e_kj_per_mol": 0.0}
{"conformer": "2", "shape": "C1-O2-C3-N4 174°; O2-C3-N4-C5 65°; C3-N4-C6-C7 -157°", "delta_e_kj_per_mol": 0.5}
{"conformer": "3", "shape": "C1-O2-C3-N4 175°; O2-C3-N4-C5 -60°; C3-N4-C6-C7 73°", "delta_e_kj_per_mol": 8.1}
{"conformer": "4", "shape": "C1-O2-C3-N4 67°; O2-C3-N4-C5 71°; C3-N4-C6-C7 78°", "delta_e_kj_per_mol": 8.1}

COCN(C)CN[C@@H]1CC[C@@H](F)[C@@H](OC(=O)c2snnc2F)S1:

{"conformer": "1", "shape": "C1-O2-C3-N4 -177°; O2-C3-N4-C5 -63°; C3-N4-C6-N7 67°; N4-C6-N7-C8 68°; C6-N7-C8-C9 -171°; N7 on C8 equatorial; F12 on C11 equatorial; O14 on C13 axial", "delta_e_kj_per_mol": 0.0}
{"conformer": "2", "shape": "C1-O2-C3-N4 -169°; O2-C3-N4-C5 79°; C3-N4-C6-N7 -85°; N4-C6-N7-C8 73°; C6-N7-C8-C9 -173°; N7 on C8 equatorial; F12 on C11 equatorial; O14 on C13 axial", "delta_e_kj_per_mol": 9.2}
{"conformer": "3", "shape": "C1-O2-C3-N4 -75°; O2-C3-N4-C5 161°; C3-N4-C6-N7 166°; N4-C6-N7-C8 -96°; C6-N7-C8-C9 55°; N7 on C8 equatorial; F12 on C11 equatorial; O14 on C13 axial", "delta_e_kj_per_mol": 13.7}
{"conformer": "4", "shape": "C1-O2-C3-N4 -175°; O2-C3-N4-C5 68°; C3-N4-C6-N7 163°; N4-C6-N7-C8 174°; C6-N7-C8-C9 -174°; N7 on C8 equatorial; F12 on C11 equatorial; O14 on C13 axial", "delta_e_kj_per_mol": 19.0}
{"conformer": "5", "shape": "C1-O2-C3-N4 -174°; O2-C3-N4-C5 71°; C3-N4-C6-N7 -61°; N4-C6-N7-C8 159°; C6-N7-C8-C9 -174°; N7 on C8 equatorial; F12 on C11 equatorial; O14 on C13 axial", "delta_e_kj_per_mol": 21.0}

COCN(C)CN[C@@H]1CC[C@@H](F)[C@H](OC(=O)c2snnc2F)S1:

{"conformer": "1", "shape": "C1-O2-C3-N4 -179°; O2-C3-N4-C5 68°; C3-N4-C6-N7 79°; N4-C6-N7-C8 177°; C6-N7-C8-C9 -174°; N7 on C8 equatorial; F12 on C11 equatorial; O14 on C13 equatorial; hydrogen bond N7-H···O2 2.21 Å", "delta_e_kj_per_mol": 0.0}
{"conformer": "2", "shape": "C1-O2-C3-N4 180°; O2-C3-N4-C5 66°; C3-N4-C6-N7 -157°; N4-C6-N7-C8 67°; C6-N7-C8-C9 -174°; N7 on C8 equatorial; F12 on C11 equatorial; O14 on C13 equatorial", "delta_e_kj_per_mol": 0.5}
{"conformer": "3", "shape": "C1-O2-C3-N4 178°; O2-C3-N4-C5 61°; C3-N4-C6-N7 67°; N4-C6-N7-C8 -88°; C6-N7-C8-C9 -85°; N7 on C8 equatorial; F12 on C11 equatorial; O14 on C13 equatorial", "delta_e_kj_per_mol": 20.4}
{"conformer": "4", "shape": "C1-O2-C3-N4 170°; O2-C3-N4-C5 169°; C3-N4-C6-N7 90°; N4-C6-N7-C8 -149°; C6-N7-C8-C9 -171°; N7 on C8 equatorial; F12 on C11 equatorial; O14 on C13 equatorial; hydrogen bond N7-H···O2 2.23 Å", "delta_e_kj_per_mol": 21.3}
{"conformer": "5", "shape": "C1-O2-C3-N4 -180°; O2-C3-N4-C5 -65°; C3-N4-C6-N7 161°; N4-C6-N7-C8 -48°; C6-N7-C8-C9 -68°", "delta_e_kj_per_mol": 22.3}

COCN(C)CN[C@@H]1CC[C@H](F)[C@H](OC(=O)c2snnc2F)S1:

{"conformer": "1", "shape": "C1-O2-C3-N4 179°; O2-C3-N4-C5 66°; C3-N4-C6-N7 -157°; N4-C6-N7-C8 68°; C6-N7-C8-C9 -176°", "delta_e_kj_per_mol": 0.0}
{"conformer": "2", "shape": "C1-O2-C3-N4 -177°; O2-C3-N4-C5 -172°; C3-N4-C6-N7 63°; N4-C6-N7-C8 110°; C6-N7-C8-C9 -170°", "delta_e_kj_per_mol": 19.1}
{"conformer": "3", "shape": "C1-O2-C3-N4 112°; O2-C3-N4-C5 -65°; C3-N4-C6-N7 164°; N4-C6-N7-C8 -91°; C6-N7-C8-C9 59°; N7 on C8 equatorial; F12 on C11 axial; O14 on C13 equatorial", "delta_e_kj_per_mol": 20.2}
{"conformer": "4", "shape": "C1-O2-C3-N4 169°; O2-C3-N4-C5 170°; C3-N4-C6-N7 90°; N4-C6-N7-C8 -149°; C6-N7-C8-C9 -171°; N7 on C8 equatorial; F12 on C11 axial; O14 on C13 equatorial; hydrogen bond N7-H···O2 2.23 Å", "delta_e_kj_per_mol": 27.3}
{"conformer": "5", "shape": "C1-O2-C3-N4 -180°; O2-C3-N4-C5 -179°; C3-N4-C6-N7 -58°; N4-C6-N7-C8 -155°; C6-N7-C8-C9 -73°; N7 on C8 equatorial; F12 on C11 axial; O14 on C13 equatorial", "delta_e_kj_per_mol": 33.0}